Enthalpies of isomers of C16H24N2O2 (computed, gas phase, 298.15 K, ±0.9 kcal/mol)

| isomer | relative enthalpy (kcal/mol) |
| --- | --- |
| CN[C@H]1COCCC[C@H]1Cc1ccccc1NC(C)=O | 17.0 |
| CCO[C@H]1CCC[C@@H](CC=O)[C@@H]1N(C)c1ccncc1 | 32.4 |
| CC(C)(C(=O)Oc1ccccc1)[C@H]1CCCC[C@@H]1NN | 25.4 |
| COc1cc(CN)cc2c1C[C@](C(C)=O)(N(C)C)CC2 | 31.9 |
| CCC[C@H](C)c1cc(NC(C)=O)c(C=O)c(N(C)C)c1 | 7.8 |
| CCO[C@]1(C(C)=O)CCCCC[C@H]1Nc1ccccn1 | 20.3 |
| c1ccc(NC[C@H]2CCOCC[C@H]3OCNC[C@H]23)cc1 | 41.0 |
| Cc1cc(C(=O)N[C@H]2CCCOC2)cc(C(C)(C)C)n1 | 0.0 |